Computed tautomeric equilibria (gas phase, 298.15 K, machine-learned potential, ±0.6 kcal/mol)

{"tautomer_a": "CC(C)=C1C=Cc2ccc(Br)cc2N1", "tautomer_b": "CC(C)c1ccc2ccc(Br)cc2n1", "delta_h_a_to_b_kcal_per_mol": -14.5, "delta_g_a_to_b_kcal_per_mol": -13.6, "b_at_equilibrium": ">99"}